Bonds broken and formed (calculated, isolated molecules, 298.15 K, bond dissociation enthalpies in kJ/mol, from a machine-learned potential, ±2 kJ/mol)

CSc1ccnc(CO)c1 + bromine, BrBr → CSc1ccnc(Br)c1 + OCBr; broken C-C in CSc1ccnc(CO)c1 409, Br-Br in bromine, BrBr 192; formed C-Br in CSc1ccnc(Br)c1 324, C-Br in OCBr 287; ΔH 601 - 611 = -10 kJ/mol